# Conformers (calculated, isolated molecules, atoms numbered as in the SMILES, hydrogens last, machine-learned potential, ±0.4 kJ/mol)

## NN[C@@H]1COc2nn(C/C=N\O)nc2C1

| conformer | shape | relative energy (kJ/mol) |
| --- | --- | --- |
| 1 | H16-N1-N2-C3 -87°; N1-N2-C3-C4 -74°; N7-N8-C9-C10 75°; N8-C9-C10-N11 177°; C10-N11-O12-H25 180° | 0.0 |
| 2 | H16-N1-N2-C3 154°; N1-N2-C3-C4 -74°; N7-N8-C9-C10 -80°; N8-C9-C10-N11 -179°; C10-N11-O12-H25 -180° | 0.0 |
| 3 | H16-N1-N2-C3 -30°; N1-N2-C3-C4 -79°; N7-N8-C9-C10 75°; N8-C9-C10-N11 178°; C10-N11-O12-H25 180° | 1.2 |
| 4 | H16-N1-N2-C3 -155°; N1-N2-C3-C4 -178°; N7-N8-C9-C10 86°; N8-C9-C10-N11 -179°; C10-N11-O12-H25 180° | 5.1 |

## C=CCOC(=O)COC(C)=O

| conformer | shape | relative energy (kJ/mol) |
| --- | --- | --- |
| 1 | C1-C2-C3-O4 118°; C2-C3-O4-C5 81°; C3-O4-C5-O6 1°; O4-C5-C7-O8 175°; C5-C7-O8-C9 -72° | 0.0 |
| 2 | C1-C2-C3-O4 -116°; C2-C3-O4-C5 -79°; C3-O4-C5-O6 1°; O4-C5-C7-O8 175°; C5-C7-O8-C9 -72° | 0.2 |
| 3 | C1-C2-C3-O4 124°; C2-C3-O4-C5 177°; C3-O4-C5-O6 1°; O4-C5-C7-O8 175°; C5-C7-O8-C9 -72° | 0.9 |
| 4 | C1-C2-C3-O4 124°; C2-C3-O4-C5 177°; C3-O4-C5-O6 -1°; O4-C5-C7-O8 -174°; C5-C7-O8-C9 72° | 1.2 |
| 5 | C1-C2-C3-O4 0°; C2-C3-O4-C5 -179°; C3-O4-C5-O6 -1°; O4-C5-C7-O8 -175°; C5-C7-O8-C9 72° | 1.6 |

## C=C(CO/C=C\C(F)(F)F)[C@@H]1CO1

| conformer | shape | relative energy (kJ/mol) |
| --- | --- | --- |
| 1 | C1-C2-C3-O4 -123°; C2-C3-O4-C5 70°; C3-O4-C5-C6 -162°; C5-C6-C7-F8 59°; C1-C2-C11-C12 73° | 0.0 |
| 2 | C1-C2-C3-O4 -125°; C2-C3-O4-C5 70°; C3-O4-C5-C6 -157°; C5-C6-C7-F8 131°; C1-C2-C11-C12 72° | 2.7 |

## COC/N=C(/C[N+](=O)[O-])OC

| conformer | shape | relative energy (kJ/mol) |
| --- | --- | --- |
| 1 | C1-O2-C3-N4 -67°; O2-C3-N4-C5 -175°; N4-C5-C6-N7 109°; C5-C6-N7-O8 -12°; N4-C5-O10-C11 180° | 0.0 |
| 2 | C1-O2-C3-N4 -67°; O2-C3-N4-C5 -170°; N4-C5-C6-N7 102°; C5-C6-N7-O8 98°; N4-C5-O10-C11 160° | 4.8 |
| 3 | C1-O2-C3-N4 -180°; O2-C3-N4-C5 -177°; N4-C5-C6-N7 111°; C5-C6-N7-O8 -13°; N4-C5-O10-C11 180° | 8.3 |

## COC/N=C(\C[N+](=O)[O-])OC

| conformer | shape | relative energy (kJ/mol) |
| --- | --- | --- |
| 1 | C1-O2-C3-N4 74°; O2-C3-N4-C5 50°; N4-C5-C6-N7 -90°; C5-C6-N7-O8 166°; N4-C5-O10-C11 3° | 0.0 |
| 2 | C1-O2-C3-N4 70°; O2-C3-N4-C5 65°; N4-C5-C6-N7 109°; C5-C6-N7-O8 139°; N4-C5-O10-C11 -4° | 4.0 |
| 3 | C1-O2-C3-N4 -68°; O2-C3-N4-C5 -141°; N4-C5-C6-N7 -85°; C5-C6-N7-O8 62°; N4-C5-O10-C11 0° | 8.0 |
| 4 | C1-O2-C3-N4 174°; O2-C3-N4-C5 64°; N4-C5-C6-N7 110°; C5-C6-N7-O8 -43°; N4-C5-O10-C11 -4° | 8.3 |

## C=C[C@@H](C)N/C=C/Cc1ccccc1

| conformer | shape | relative energy (kJ/mol) |
| --- | --- | --- |
| 1 | C1-C2-C3-C4 116°; C2-C3-N5-C6 66°; C3-N5-C6-C7 143°; C6-C7-C8-C9 121°; C7-C8-C9-C10 120° | 0.0 |
| 2 | C1-C2-C3-C4 116°; C2-C3-N5-C6 66°; C3-N5-C6-C7 144°; C6-C7-C8-C9 122°; C7-C8-C9-C10 -44° | 0.1 |
| 3 | C1-C2-C3-C4 1°; C2-C3-N5-C6 164°; C3-N5-C6-C7 -15°; C6-C7-C8-C9 114°; C7-C8-C9-C10 -57° | 0.1 |
| 4 | C1-C2-C3-C4 124°; C2-C3-N5-C6 62°; C3-N5-C6-C7 -145°; C6-C7-C8-C9 -5°; C7-C8-C9-C10 95° | 0.9 |
| 5 | C1-C2-C3-C4 0°; C2-C3-N5-C6 165°; C3-N5-C6-C7 -16°; C6-C7-C8-C9 -5°; C7-C8-C9-C10 87° | 1.0 |